# Conformers (computed, gas phase, atoms numbered as in the SMILES, hydrogens last, from a machine-learned potential, ±0.004 eV)

## O=C[C@@H](Cl)C[N+](=O)[O-]

conformer: shape | ΔE (eV)
1: O1-C2-C3-Cl4 -118°; C2-C3-C5-N6 70°; C3-C5-N6-O7 16° | 0.000
2: O1-C2-C3-Cl4 -136°; C2-C3-C5-N6 171°; C3-C5-N6-O7 -44° | 0.000
3: O1-C2-C3-Cl4 177°; C2-C3-C5-N6 -63°; C3-C5-N6-O7 29° | 0.002
4: O1-C2-C3-Cl4 103°; C2-C3-C5-N6 66°; C3-C5-N6-O7 134° | 0.097
5: O1-C2-C3-Cl4 17°; C2-C3-C5-N6 -64°; C3-C5-N6-O7 46° | 0.129

## FC(F)(F)Sc1ncccc1OCC/C=C/n1cccn1

1: F1-C2-S5-C6 -66°; C2-S5-C6-N7 79°; C10-C11-O12-C13 -2°; C11-O12-C13-C14 178°; O12-C13-C14-C15 69° | 0.000
2: F1-C2-S5-C6 143°; C2-S5-C6-N7 -129°; C10-C11-O12-C13 -1°; C11-O12-C13-C14 179°; O12-C13-C14-C15 59° | 0.004
3: F1-C2-S5-C6 22°; C2-S5-C6-N7 -116°; C10-C11-O12-C13 -10°; C11-O12-C13-C14 -176°; O12-C13-C14-C15 -73° | 0.041
4: F1-C2-S5-C6 177°; C2-S5-C6-N7 95°; C10-C11-O12-C13 4°; C11-O12-C13-C14 180°; O12-C13-C14-C15 -67° | 0.051
5: F1-C2-S5-C6 60°; C2-S5-C6-N7 96°; C10-C11-O12-C13 -7°; C11-O12-C13-C14 -177°; O12-C13-C14-C15 176° | 0.051

## N[C@@H]1C[C@H]1O

1: H6-N1-C2-C3 157°; C3-C4-O5-H12 -72° | 0.000
2: H6-N1-C2-C3 24°; C3-C4-O5-H12 -71° | 0.089
3: H6-N1-C2-C3 20°; C3-C4-O5-H12 145° | 0.096
4: H6-N1-C2-C3 -68°; C3-C4-O5-H12 -72° | 0.106
5: H6-N1-C2-C3 19°; C3-C4-O5-H12 38° | 0.180

## COC(CF)(OC)P(C)C

1: C1-O2-C3-C4 174°; O2-C3-C4-F5 -178°; O2-C3-O6-C7 61°; O2-C3-P8-C9 -82° | 0.000
2: C1-O2-C3-C4 52°; O2-C3-C4-F5 42°; O2-C3-O6-C7 -67°; O2-C3-P8-C9 33° | 0.026
3: C1-O2-C3-C4 58°; O2-C3-C4-F5 164°; O2-C3-O6-C7 -68°; O2-C3-P8-C9 28° | 0.073
4: C1-O2-C3-C4 -175°; O2-C3-C4-F5 54°; O2-C3-O6-C7 -60°; O2-C3-P8-C9 169° | 0.076
5: C1-O2-C3-C4 57°; O2-C3-C4-F5 -74°; O2-C3-O6-C7 -50°; O2-C3-P8-C9 152° | 0.116

## C#CCN(C)C(=O)CSC

1: C2-C3-N4-C5 -81°; C3-N4-C6-O7 -173°; N4-C6-C8-S9 74°; C6-C8-S9-C10 56° | 0.000
2: C2-C3-N4-C5 67°; C3-N4-C6-O7 -8°; N4-C6-C8-S9 -78°; C6-C8-S9-C10 -59° | 0.005
3: C2-C3-N4-C5 61°; C3-N4-C6-O7 -6°; N4-C6-C8-S9 79°; C6-C8-S9-C10 60° | 0.014
4: C2-C3-N4-C5 -65°; C3-N4-C6-O7 -4°; N4-C6-C8-S9 -78°; C6-C8-S9-C10 -63° | 0.019
5: C2-C3-N4-C5 -61°; C3-N4-C6-O7 -169°; N4-C6-C8-S9 -78°; C6-C8-S9-C10 -57° | 0.057

## Nc1ccc(/C=C/C=N/Cc2ccccc2)cc1

1: H19-N1-C2-C3 -26°; C4-C5-C6-C7 -3°; C6-C7-C8-N9 180°; C8-N9-C10-C11 121°; N9-C10-C11-C12 45° | 0.000
2: H19-N1-C2-C3 -158°; C4-C5-C6-C7 -1°; C6-C7-C8-N9 180°; C8-N9-C10-C11 123°; N9-C10-C11-C12 37° | 0.000
3: H19-N1-C2-C3 26°; C4-C5-C6-C7 -177°; C6-C7-C8-N9 180°; C8-N9-C10-C11 123°; N9-C10-C11-C12 168° | 0.001
4: H19-N1-C2-C3 -27°; C4-C5-C6-C7 -1°; C6-C7-C8-N9 180°; C8-N9-C10-C11 124°; N9-C10-C11-C12 14° | 0.002
5: H19-N1-C2-C3 25°; C4-C5-C6-C7 180°; C6-C7-C8-N9 180°; C8-N9-C10-C11 -117°; N9-C10-C11-C12 -106° | 0.010